Calculated positions (Å), a relaxed molecule. Atoms in the order of the SMILES, hydrogens last

**C[Si](C)(C)CC(=O)[C@@H](O)CC#N**

27
C[Si](C)(C)CC(=O)[C@@H](O)CC#N
C -1.580 -2.644 0.071
Si -0.652 -1.237 -0.722
C -1.328 -0.837 -2.408
C 1.169 -1.628 -0.823
C -0.899 0.294 0.390
C -0.042 1.405 -0.080
O -0.332 2.128 -1.016
C 1.315 1.633 0.590
O 2.117 2.421 -0.241
C 1.157 2.365 1.939
C 0.604 1.530 3.001
N 0.175 0.838 3.822
H -1.480 -3.552 -0.526
H -1.200 -2.856 1.071
H -2.643 -2.417 0.156
H -2.404 -0.664 -2.367
H -0.863 0.064 -2.809
H -1.145 -1.657 -3.105
H 1.593 -1.830 0.163
H 1.736 -0.812 -1.276
H 1.329 -2.516 -1.436
H -0.678 0.013 1.418
H -1.949 0.579 0.301
H 1.799 0.669 0.763
H 1.515 2.770 -0.915
H 0.538 3.251 1.805
H 2.150 2.695 2.237

Bonds of each atom but hydrogen, with their lengths:
C1: Si2 1.863, H13 1.091, H14 1.091, H15 1.090
Si2: C1 1.863, C3 1.860, C4 1.865, C5 1.908
C3: Si2 1.860, H16 1.091, H17 1.090, H18 1.092
C4: Si2 1.865, H19 1.092, H20 1.092, H21 1.091
C5: Si2 1.908, C6 1.480, H22 1.088, H23 1.092
C6: C5 1.480, O7 1.218, C8 1.530
O7: C6 1.218
C8: C6 1.530, O9 1.398, C10 1.543, H24 1.092
O9: C8 1.398, H25 0.969
C10: C8 1.543, C11 1.460, H26 1.089, H27 1.088
C11: C10 1.460, N12 1.156
N12: C11 1.156

C8 [C@@H]: H24, O9, C10 clockwise seen from C6